Calculated conformers of COC[C@@H]1CCC=C1C(C)(C)C (gas phase, atoms numbered as in the SMILES, hydrogens last, ±0.1 kcal/mol):

| conformer | shape | energy above the lowest (kcal/mol) |
| --- | --- | --- |
| 1 | C1-O2-C3-C4 180°; O2-C3-C4-C5 -68°; C7-C8-C9-C10 -10° | 0.00 |
| 2 | C1-O2-C3-C4 -179°; O2-C3-C4-C5 -161°; C7-C8-C9-C10 2° | 0.24 |
| 3 | C1-O2-C3-C4 178°; O2-C3-C4-C5 -58°; C7-C8-C9-C10 8° | 0.43 |
| 4 | C1-O2-C3-C4 178°; O2-C3-C4-C5 -66°; C7-C8-C9-C10 -85° | 0.43 |
| 5 | C1-O2-C3-C4 -74°; O2-C3-C4-C5 -59°; C7-C8-C9-C10 152° | 1.35 |